## Enthalpies of isomers, computed (gas phase, 298.15 K, ±0.3 kcal/mol)

### C12H22O

isomer: enthalpy above the lowest of these (kcal/mol)
CC(=O)[C@@H]1CC[C@H](C(C)(C)C)CC1: 4.7
CC(=O)[C@@H]1CC[C@@H](C(C)(C)C)CC1: 0.0

### C11H9F2N3O

Oc1ccccc1/C=C/c1nncn1C(F)F: 0.0
Oc1ccccc1/C=C\c1nncn1C(F)F: 0.4

### C13H16O3S

CS(=O)(=O)[C@H]1CCC=C[C@H]1Oc1ccccc1: 0.9
CS(=O)(=O)[C@H]1CCC=C[C@@H]1Oc1ccccc1: 0.0